# Conformers, calculated (isolated molecules, atoms numbered as in the SMILES, hydrogens last, machine-learned potential, ±0.4 kJ/mol)

## C[Si@@](CC#CC1C[C@@H]2COC[C@H]2C1)(CCO)c1ccnnc1

conformer	shape	energy above the lowest (kJ/mol)
1	C1-Si2-C3-C4 87°; C1-Si2-C14-C15 172°; Si2-C14-C15-O16 46°; C14-C15-O16-H43 52°; C1-Si2-C17-C18 171°	0.00
2	C1-Si2-C3-C4 177°; C1-Si2-C14-C15 -83°; Si2-C14-C15-O16 51°; C14-C15-O16-H43 177°; C1-Si2-C17-C18 120°	3.37
3	C1-Si2-C3-C4 -57°; C1-Si2-C14-C15 161°; Si2-C14-C15-O16 53°; C14-C15-O16-H43 -179°; C1-Si2-C17-C18 125°	3.99
4	C1-Si2-C3-C4 59°; C1-Si2-C14-C15 -148°; Si2-C14-C15-O16 -56°; C14-C15-O16-H43 -175°; C1-Si2-C17-C18 1°	5.63
5	C1-Si2-C3-C4 60°; C1-Si2-C14-C15 159°; Si2-C14-C15-O16 53°; C14-C15-O16-H43 175°; C1-Si2-C17-C18 154°	5.65

## C[Si@@](CC#CC1C[C@H]2COC[C@@H]2C1)(CCO)c1ccnnc1

conformer	shape	energy above the lowest (kJ/mol)
1	C1-Si2-C3-C4 -167°; C1-Si2-C14-C15 -42°; Si2-C14-C15-O16 -50°; C14-C15-O16-H43 -176°; C1-Si2-C17-C18 62°	0.00
2	C1-Si2-C3-C4 86°; C1-Si2-C14-C15 173°; Si2-C14-C15-O16 47°; C14-C15-O16-H43 52°; C1-Si2-C17-C18 -8°	1.76
3	C1-Si2-C3-C4 154°; C1-Si2-C14-C15 -55°; Si2-C14-C15-O16 -45°; C14-C15-O16-H43 -50°; C1-Si2-C17-C18 -12°	1.84
4	C1-Si2-C3-C4 61°; C1-Si2-C14-C15 162°; Si2-C14-C15-O16 53°; C14-C15-O16-H43 170°; C1-Si2-C17-C18 166°	4.27
5	C1-Si2-C3-C4 -178°; C1-Si2-C14-C15 -66°; Si2-C14-C15-O16 176°; C14-C15-O16-H43 60°; C1-Si2-C17-C18 17°	4.92

## C[Si@@](CC#C[C@@H]1C[C@H]2COC[C@H]2C1)(CCO)c1ccnnc1

conformer	shape	energy above the lowest (kJ/mol)
1	C1-Si2-C3-C4 -65°; C1-Si2-C14-C15 159°; Si2-C14-C15-O16 53°; C14-C15-O16-H43 -180°; C1-Si2-C17-C18 140°	0.00
2	C1-Si2-C3-C4 54°; C1-Si2-C14-C15 -67°; Si2-C14-C15-O16 -75°; C14-C15-O16-H43 80°; C1-Si2-C17-C18 -174°	0.95
3	C1-Si2-C3-C4 175°; C1-Si2-C14-C15 -82°; Si2-C14-C15-O16 51°; C14-C15-O16-H43 178°; C1-Si2-C17-C18 129°	1.26
4	C1-Si2-C3-C4 -73°; C1-Si2-C14-C15 -83°; Si2-C14-C15-O16 50°; C14-C15-O16-H43 177°; C1-Si2-C17-C18 -14°	1.34
5	C1-Si2-C3-C4 -174°; C1-Si2-C14-C15 -174°; Si2-C14-C15-O16 74°; C14-C15-O16-H43 -77°; C1-Si2-C17-C18 -5°	1.51

## C[Si@@](CC#C[C@H]1C[C@H]2COC[C@H]2C1)(CCO)c1ccnnc1

conformer	shape	energy above the lowest (kJ/mol)
1	C1-Si2-C3-C4 73°; C1-Si2-C14-C15 -28°; Si2-C14-C15-O16 -170°; C14-C15-O16-H43 164°; C1-Si2-C17-C18 -137°; hydrogen bond O16-H···O10 1.99 Å	0.00
2	C1-Si2-C3-C4 56°; C1-Si2-C14-C15 46°; Si2-C14-C15-O16 -59°; C14-C15-O16-H43 -45°; C1-Si2-C17-C18 175°; hydrogen bond O16-H···O10 1.92 Å	2.07
3	C1-Si2-C3-C4 60°; C1-Si2-C14-C15 39°; Si2-C14-C15-O16 49°; C14-C15-O16-H43 66°; C1-Si2-C17-C18 -28°	9.88
4	C1-Si2-C3-C4 -64°; C1-Si2-C14-C15 -55°; Si2-C14-C15-O16 -178°; C14-C15-O16-H43 -179°; C1-Si2-C17-C18 -142°	11.52
5	C1-Si2-C3-C4 176°; C1-Si2-C14-C15 -70°; Si2-C14-C15-O16 178°; C14-C15-O16-H43 178°; C1-Si2-C17-C18 127°	12.90

## CC(=O)CCC(=S)OCc1ccc(F)cc1

conformer	shape	energy above the lowest (kJ/mol)
1	C1-C2-C4-C5 178°; C2-C4-C5-C6 -62°; C4-C5-C6-S7 -49°; C5-C6-O8-C9 -175°; C6-O8-C9-C10 160°	0.00
2	C1-C2-C4-C5 163°; C2-C4-C5-C6 -64°; C4-C5-C6-S7 176°; C5-C6-O8-C9 173°; C6-O8-C9-C10 -168°	0.72
3	C1-C2-C4-C5 70°; C2-C4-C5-C6 58°; C4-C5-C6-S7 98°; C5-C6-O8-C9 171°; C6-O8-C9-C10 -174°	2.68
4	C1-C2-C4-C5 174°; C2-C4-C5-C6 177°; C4-C5-C6-S7 92°; C5-C6-O8-C9 172°; C6-O8-C9-C10 -84°	4.83
5	C1-C2-C4-C5 174°; C2-C4-C5-C6 179°; C4-C5-C6-S7 98°; C5-C6-O8-C9 179°; C6-O8-C9-C10 179°	6.45

## COCC(=O)Nc1cc(C[C@@H]2CCOC2)ccc1P(C)C

conformer	shape	energy above the lowest (kJ/mol)
1	C1-O2-C3-C4 -177°; O2-C3-C4-O5 -177°; C3-C4-N6-C7 179°; C4-N6-C7-C8 0°; C8-C9-C10-C11 76°; hydrogen bond N6-H···O2 2.05 Å	0.00
2	C1-O2-C3-C4 177°; O2-C3-C4-O5 177°; C3-C4-N6-C7 -179°; C4-N6-C7-C8 -8°; C8-C9-C10-C11 73°; hydrogen bond N6-H···O2 2.05 Å	0.05
3	C1-O2-C3-C4 178°; O2-C3-C4-O5 176°; C3-C4-N6-C7 -180°; C4-N6-C7-C8 14°; C8-C9-C10-C11 96°; hydrogen bond N6-H···O2 2.03 Å	1.58
4	C1-O2-C3-C4 84°; O2-C3-C4-O5 -168°; C3-C4-N6-C7 -178°; C4-N6-C7-C8 3°; C8-C9-C10-C11 74°; hydrogen bond N6-H···O2 2.10 Å	2.62
5	C1-O2-C3-C4 -174°; O2-C3-C4-O5 -171°; C3-C4-N6-C7 180°; C4-N6-C7-C8 -19°; C8-C9-C10-C11 -102°; hydrogen bond N6-H···O2 2.04 Å	3.61